**Bond strengths, calculated (gas phase, 298.15 K, ±0.5 kcal/mol)**

CC(=O)OCNC(=O)CF

| bond | radicals formed | bond dissociation enthalpy (kcal/mol) |
| --- | --- | --- |
| C-C | methyl radical, [CH3] + O=[C]OCNC(=O)CF | 95.4 |
| C-O | acetyl radical, C[C]=O + [O]CNC(=O)CF | 100.6 |
| C-O | CC([O])=O + [CH2]NC(=O)CF | 85.4 |
| C-N | [CH2]OC(C)=O + [NH]C(=O)CF | 102.8 |
| C-N | CC(=O)OC[NH] + O=[C]CF | 101.7 |
| C-C | CC(=O)OCN[C]=O + [CH2]F | 89.2 |
| C-F | [CH2]C(=O)NCOC(C)=O + fluorine atom, [F] | 107.8 |
| C-H | [CH2]C(=O)OCNC(=O)CF + hydrogen atom, [H] | 98.5 |
| C-H | CC(=O)O[CH]NC(=O)CF + hydrogen atom, [H] | 98.5 |
| N-H | CC(=O)OC[N]C(=O)CF + hydrogen atom, [H] | 114.9 |
| C-H | CC(=O)OCNC(=O)[CH]F + hydrogen atom, [H] | 95.0 |

CC(=O)OCNC(=O)CO

| bond | radicals formed | bond dissociation enthalpy (kcal/mol) |
| --- | --- | --- |
| C-C | methyl radical, [CH3] + O=[C]OCNC(=O)CO | 95.7 |
| C-O | acetyl radical, C[C]=O + [O]CNC(=O)CO | 101.2 |
| C-O | CC([O])=O + [CH2]NC(=O)CO | 86.4 |
| C-N | [CH2]OC(C)=O + [NH]C(=O)CO | 100.1 |
| C-N | CC(=O)OC[NH] + O=[C]CO | 101.0 |
| C-C | CC(=O)OCN[C]=O + [CH2]O | 86.6 |
| C-O | [CH2]C(=O)NCOC(C)=O + hydroxyl radical, [OH] | 91.7 |
| C-H | [CH2]C(=O)OCNC(=O)CO + hydrogen atom, [H] | 98.5 |
| C-H | CC(=O)O[CH]NC(=O)CO + hydrogen atom, [H] | 98.6 |
| N-H | CC(=O)OC[N]C(=O)CO + hydrogen atom, [H] | 111.3 |
| C-H | CC(=O)OCNC(=O)[CH]O + hydrogen atom, [H] | 84.6 |
| O-H | CC(=O)OCNC(=O)C[O] + hydrogen atom, [H] | 106.3 |